Conformers of CC(C)[C@@H]1C(=O)N[C@@H]1C1CC1, computed (isolated molecules, atoms numbered as in the SMILES, hydrogens last, ±0.1 kcal/mol)

| conformer | shape | ΔE (kcal/mol) |
| --- | --- | --- |
| 1 | C1-C2-C4-C5 -65°; N7-C8-C9-C10 85° | 0.00 |
| 2 | C1-C2-C4-C5 176°; N7-C8-C9-C10 -33° | 0.69 |
| 3 | C1-C2-C4-C5 29°; N7-C8-C9-C10 94° | 1.71 |
| 4 | C1-C2-C4-C5 171°; N7-C8-C9-C10 90° | 2.53 |